Calculated bond dissociation enthalpy by substituent (isolated molecules, 298.15 K, from a machine-learned potential, ±0.5 kcal/mol):

substituent: molecule, product, bond dissociation enthalpy (kcal/mol)
aminomethyl: CC(=O)C(C)CCCN, CC(=O)C(C)C[CH]CN + [H], 99.3
amino: CC(=O)C(C)CCN, CC(=O)C(C)C[CH]N + [H], 91.8
dimethylamino: CC(=O)C(C)CCN(C)C, CC(=O)C(C)C[CH]N(C)C + [H], 94.3
methylsulfonyl: CC(=O)C(C)CCS(C)(=O)=O, CC(=O)C(C)C[CH]S(C)(=O)=O + [H], 100.5
hydroxy: CC(=O)C(C)CCO, CC(=O)C(C)C[CH]O + [H], 94.2
nitro: CC(=O)C(C)CC[N+](=O)[O-], CC(=O)C(C)C[CH][N+](=O)[O-] + [H], 98.8
isopropyl: CC(=O)C(C)CCC(C)C, CC(=O)C(C)C[CH]C(C)C + [H], 99.2
H: CCC(C)C(C)=O, [CH2]CC(C)C(C)=O + [H], 101.5

chloro: FC(F)(F)c1cccc2cc(Cl)[nH]c12, FC(F)(F)c1cc[c]c2cc(Cl)[nH]c12 + [H], 113.6
ethynyl: C#Cc1cc2cccc(C(F)(F)F)c2[nH]1, C#Cc1cc2[c]ccc(C(F)(F)F)c2[nH]1 + [H], 113.6
carboxy: O=C(O)c1cc2cccc(C(F)(F)F)c2[nH]1, O=C(O)c1cc2[c]ccc(C(F)(F)F)c2[nH]1 + [H], 113.7
acetyl: CC(=O)c1cc2cccc(C(F)(F)F)c2[nH]1, CC(=O)c1cc2[c]ccc(C(F)(F)F)c2[nH]1 + [H], 113.5
hydroxy: Oc1cc2cccc(C(F)(F)F)c2[nH]1, Oc1cc2[c]ccc(C(F)(F)F)c2[nH]1 + [H], 113.4
ethyl: CCc1cc2cccc(C(F)(F)F)c2[nH]1, CCc1cc2[c]ccc(C(F)(F)F)c2[nH]1 + [H], 113.2
hydroxymethyl: OCc1cc2cccc(C(F)(F)F)c2[nH]1, OCc1cc2[c]ccc(C(F)(F)F)c2[nH]1 + [H], 113.3
methyl: Cc1cc2cccc(C(F)(F)F)c2[nH]1, Cc1cc2[c]ccc(C(F)(F)F)c2[nH]1 + [H], 113.3

chloro: CSCOC(=O)C(N)Cl, CSCOC(=O)[CH]Cl + [NH2], 83.4
trifluoromethyl: CSCOC(=O)C(N)C(F)(F)F, CSCOC(=O)[CH]C(F)(F)F + [NH2], 87.1
amino: CSCOC(=O)C(N)N, CSCOC(=O)[CH]N + [NH2], 70.1
tert-butyl: CSCOC(=O)C(N)C(C)(C)C, CSCOC(=O)[CH]C(C)(C)C + [NH2], 81.1
ethynyl: C#CC(N)C(=O)OCSC, C#C[CH]C(=O)OCSC + [NH2], 70.8
methylthio: CSCOC(=O)C(N)SC, CS[CH]C(=O)OCSC + [NH2], 74.2
acetyl: CSCOC(=O)C(N)C(C)=O, CSCOC(=O)[CH]C(C)=O + [NH2], 78.9
cyclopropyl: CSCOC(=O)C(N)C1CC1, CSCOC(=O)[CH]C1CC1 + [NH2], 77.6